# Geometry (computed, isolated molecules, Å, at the energy minimum)

32
C16H16
H 1.94 6.60 1.75
C 2.83 4.74 2.17
C 2.92 6.13 1.74
C -2.17 -1.04 -2.57
H -4.36 -1.61 -4.20
H -1.41 -4.22 -0.54
H -2.39 -0.15 -3.13
C -3.56 -2.34 -4.23
H 3.21 1.97 3.86
C -2.42 -3.40 -2.24
H -2.82 -4.36 -2.55
H -0.14 -3.03 1.03
H -0.99 0.00 -1.14
H 2.47 -0.30 3.69
H 3.32 6.19 0.73
C -0.24 -2.08 0.51
C 1.91 -0.09 2.79
H 0.35 -0.06 0.51
H -2.96 -2.13 -5.12
C -2.71 -2.26 -3.00
C 2.67 2.23 2.96
C -1.08 -2.11 -0.69
H 1.43 1.55 1.42
H -4.00 -3.33 -4.35
C 0.42 -1.02 1.01
C -1.37 -0.96 -1.44
H 3.57 6.70 2.41
H 1.27 -2.08 2.68
C -1.62 -3.32 -1.11
C 1.96 1.27 2.32
C 2.75 3.58 2.52
C 1.22 -1.10 2.21

Structure: CC#C/C=C/C=C\C=C\c1ccc(C)cc1